## Conformers (calculated, isolated molecules, atoms numbered as in the SMILES, hydrogens last, from a machine-learned potential, ±0.4 kJ/mol)

### Cc1ccc([C@@H](Br)CCC(=O)O)cc1

conformer	shape	energy above the lowest (kJ/mol)
1	C4-C5-C6-Br7 117°; C5-C6-C8-C9 177°; C6-C8-C9-C10 -65°; C8-C9-C10-O11 -5°; C9-C10-O12-H25 179°	0.0
2	C4-C5-C6-Br7 -66°; C5-C6-C8-C9 55°; C6-C8-C9-C10 67°; C8-C9-C10-O11 0°; C9-C10-O12-H25 -179°	0.6
3	C4-C5-C6-Br7 103°; C5-C6-C8-C9 173°; C6-C8-C9-C10 180°; C8-C9-C10-O11 -7°; C9-C10-O12-H25 179°	4.4
4	C4-C5-C6-Br7 112°; C5-C6-C8-C9 60°; C6-C8-C9-C10 -179°; C8-C9-C10-O11 5°; C9-C10-O12-H25 -179°	4.5
5	C4-C5-C6-Br7 -58°; C5-C6-C8-C9 62°; C6-C8-C9-C10 67°; C8-C9-C10-O11 -84°; C9-C10-O12-H25 -177°	4.7

### COc1nc(C(C)C)cc(C(C)(C)C)n1

conformer	shape	energy above the lowest (kJ/mol)
1	C1-O2-C3-N4 180°; N4-C5-C6-C7 62°; C9-C10-C11-C12 0°	0.0
2	C1-O2-C3-N4 1°; N4-C5-C6-C7 65°; C9-C10-C11-C12 -178°	3.6
3	C1-O2-C3-N4 0°; N4-C5-C6-C7 122°; C9-C10-C11-C12 5°	4.1
4	C1-O2-C3-N4 180°; N4-C5-C6-C7 57°; C9-C10-C11-C12 172°	4.4
5	C1-O2-C3-N4 0°; N4-C5-C6-C7 -118°; C9-C10-C11-C12 -180°	7.7